# Calculated geometry (gas phase, Å, at the energy minimum)

## N[C@H]1C=C[C@H](N)C=C1, C6H10N2

18
C6H10N2
H -0.24 -2.15 1.24
H 1.86 -0.72 1.17
H -1.86 0.72 -1.17
C -1.25 -0.50 0.44
C 1.25 0.50 -0.44
H 1.33 -1.99 -1.38
H -1.98 2.69 0.07
H -2.22 -0.85 0.77
C -1.23 0.81 -0.28
N 1.90 -1.81 -0.57
H -1.33 1.99 1.38
C 0.15 1.21 -0.70
H 0.24 2.15 -1.23
C -0.15 -1.21 0.70
N -1.90 1.81 0.57
C 1.23 -0.81 0.28
H 2.22 0.85 -0.77
H 1.98 -2.69 -0.07

Rotational constants (GHz): 4.448, 1.524, 1.241

## C=CC[C@@H](N=O)[N+](=O)[O-], C4H6N2O3

15
C4H6N2O3
H 1.46 1.52 0.35
C 1.24 0.48 0.56
O -0.92 -0.35 -2.99
H 1.98 0.56 2.52
C 1.52 -0.04 1.75
O -2.28 0.99 0.79
N -1.69 0.01 0.37
O -1.75 -1.12 0.82
H 1.14 -0.19 -1.48
H 1.30 -1.07 1.98
N -1.45 -0.59 -1.93
H -0.86 1.26 -1.08
C -0.81 0.21 -0.82
C 0.59 -0.30 -0.54
H 0.54 -1.36 -0.29

Rotational constants (GHz): 2.092, 1.392, 0.999